Binding of pairs of molecules, computed (isolated molecules, best geometry found, against the relaxed molecules far apart, machine-learned potential, ±0.4 kJ/mol):

pair: interaction energy (kJ/mol)
- CCOC=O with Clc1ccccc1: -18
- CC(Cl)=C=O with N: -16
- NC(=O)CCF with Cl: -36
- C[O-] with Clc1ccccc1: -72